Bonds broken and formed (calculated, isolated molecules, 298.15 K, bond dissociation enthalpies in kcal/mol, ±0.6 kcal/mol)

COC(=O)c1ccc2ccc(C)nc2c1 + Br -> COC(=O)c1ccc2ccc(Br)nc2c1 + C
Broken: C-C in COC(=O)c1ccc2ccc(C)nc2c1 99.4, Br-H in Br 87.2
Formed: C-Br in COC(=O)c1ccc2ccc(Br)nc2c1 77.1, C-H in C 104.7
ΔH = 186.6 - 181.8 = 4.8 kcal/mol

COC(=O)c1ccc2ccc(CO)cc2n1 + N -> NC(=O)c1ccc2ccc(CO)cc2n1 + CO
Broken: C-O in COC(=O)c1ccc2ccc(CO)cc2n1 100.4, N-H in N 107.2
Formed: C-N in NC(=O)c1ccc2ccc(CO)cc2n1 104.8, O-H in CO 104.7
ΔH = 207.6 - 209.5 = -1.9 kcal/mol